# Tautomeric equilibria (calculated, isolated molecules, 298.15 K, machine-learned potential, ±0.6 kcal/mol)

tautomer A: tautomer B; ΔH (A to B) (kcal/mol); ΔG (A to B) (kcal/mol)
COc1nc2cc(C(C)(C)C)ccc2[nH]1: COc1nc2ccc(C(C)(C)C)cc2[nH]1; -0.1; -0.1
COc1nc2cc(C(C)=O)ccc2[nH]1: COc1nc2ccc(C(C)=O)cc2[nH]1; -0.4; -0.4
COC1=NC2=CC(C(C)=O)C=CC2=N1: COc1nc2ccc(C(C)=O)cc2[nH]1; -32.3; -32.0
C=C(O)c1ccc2nc(OC)[nH]c2c1: COc1nc2ccc(C(C)=O)cc2[nH]1; -13.5; -13.8
COC1=Nc2cc(=C(C)O)ccc2=N1: COc1nc2ccc(C(C)=O)cc2[nH]1; -28.0; -27.8
COc1nc2cc(C(C)C)ccc2[nH]1: COc1nc2ccc(C(C)C)cc2[nH]1; -0.1; 0.0
COc1nc2ccc(C(=N)O)cc2[nH]1: COc1nc2ccc(C(N)=O)cc2[nH]1; -11.6; -11.8
COC1=NC2=CC(C(N)=O)C=CC2=N1: COc1nc2ccc(C(N)=O)cc2[nH]1; -30.6; -30.3
COc1nc2cc(C(=N)O)ccc2[nH]1: COc1nc2ccc(C(N)=O)cc2[nH]1; -12.0; -12.2
COc1nc2cc(C(N)=O)ccc2[nH]1: COc1nc2ccc(C(N)=O)cc2[nH]1; -0.4; -0.4
COc1nc2cc(C3CC3)ccc2[nH]1: COc1nc2ccc(C3CC3)cc2[nH]1; 0.0; 0.2
COc1nc2cc(CN)ccc2[nH]1: COc1nc2ccc(CN)cc2[nH]1; -0.2; -0.1
COc1nc2cc(CO)ccc2[nH]1: COc1nc2ccc(CO)cc2[nH]1; 0.0; -0.1
COc1nc2cc(Cc3ccccc3)ccc2[nH]1: COc1nc2ccc(Cc3ccccc3)cc2[nH]1; -0.1; -0.2
COc1nc2cc(Cl)ccc2[nH]1: COc1nc2ccc(Cl)cc2[nH]1; 0.0; 0.0
COc1nc2cc(N)ccc2[nH]1: COc1nc2ccc(N)cc2[nH]1; -0.1; 0.0
COc1nc2cc(NC(C)=O)ccc2[nH]1: COc1nc2ccc(NC(C)=O)cc2[nH]1; -1.0; -1.1
COc1nc2ccc(N=C(C)O)cc2[nH]1: COc1nc2ccc(NC(C)=O)cc2[nH]1; -10.9; -11.5
COc1nc2cc(N=C(C)O)ccc2[nH]1: COc1nc2ccc(NC(C)=O)cc2[nH]1; -10.8; -11.2
C=C(O)Nc1ccc2nc(OC)[nH]c2c1: COc1nc2ccc(NC(C)=O)cc2[nH]1; -25.0; -25.5
COc1nc2c([nH]1)=CC(=O)CC=2: COc1nc2ccc(O)cc2[nH]1; -16.8; -16.1
COC1=NC2=CCC(O)=CC2=N1: COc1nc2ccc(O)cc2[nH]1; -22.2; -22.3
COc1nc2c([nH]1)=CCC(=O)C=2: COc1nc2ccc(O)cc2[nH]1; -17.9; -16.7
COc1nc2c([nH]1)C=CC(=O)C2: COc1nc2ccc(O)cc2[nH]1; -14.2; -13.6